Enthalpies of isomers, computed (gas phase, 298.15 K, ±0.3 kcal/mol)

**C8H8N2**

isomer: relative enthalpy (kcal/mol)
- N=C/C=C/c1ccncc1: 0.0
- C=Cc1cnc(C=C)nc1: 4.6
- C#Cc1cc(C2CC2)n[nH]1: 46.8
- C#CC/C=C/C=N/CC#N: 51.6

**C12H14O3**

- CC(=O)O[C@@H]1CC[C@H]1Oc1ccccc1: 0.0
- CC(=O)O[C@@H]1CC[C@@H]1Oc1ccccc1: 1.2

**C22H33NO**

- CC(=O)N[C@@H]1CCC[C@H]2CCCC[C@]2(CCCc2ccccc2)C1: 0.0
- CC(=O)N[C@@H]1CCC[C@@H]2CCCC[C@@]2(CCCc2ccccc2)C1: 0.3
- CC(=O)N[C@@H]1CCC[C@@H]2CCCC[C@]2(CCCc2ccccc2)C1: 1.6
- CC(=O)N[C@@H]1CCC[C@H]2CCCC[C@@]2(CCCc2ccccc2)C1: 2.0

**C14H21NO2**

- C#C[C@@H]1CNCC[C@@H]2[C@H]1CCC[C@@H]2C(=O)OC: 0.0
- C#C[C@@H]1CNCC[C@H]2[C@@H]1CCC[C@@H]2C(=O)OC: 0.8
- C#C[C@@H]1CNCC[C@@H]2[C@H]1CCC[C@H]2C(=O)OC: 1.0
- C#C[C@@H]1CNCC[C@@H]2[C@@H]1CCC[C@@H]2C(=O)OC: 2.0

**C20H27NO2**

- c1ccc2c(c1)NC[C@@H]2O[C@@H]1CCC[C@@H]2OC[C@@H]3CCCC[C@@]321: 0.0
- c1ccc2c(c1)NC[C@@H]2O[C@@H]1CCC[C@H]2OC[C@H]3CCCC[C@@]321: 3.1
- c1ccc2c(c1)NC[C@@H]2O[C@@H]1CCC[C@@H]2OC[C@@H]3CCCC[C@]321: 6.4
- c1ccc2c(c1)NC[C@@H]2O[C@@H]1CCC[C@@H]2OC[C@H]3CCCC[C@@]321: 23.6

**C11H17NO3**

- C=C[C@@H](C[C@H](C=C)OC(C)=O)NC(C)=O: 0.0
- C=C[C@H](C[C@H](C=C)NC(C)=O)OC(C)=O: 1.3

**C10H20N2S2**

- CC[C@@]12CSCN[C@@H]1SCN2C(C)C: 0.0
- CC[C@@]12CSCN[C@H]1SCN2C(C)C: 4.9

**C7H14O4S2**

- CS[C@@H]1CCC[C@@H](OS(=O)(=O)O)C1: 0.0
- CS[C@@H]1CCC[C@H](OS(=O)(=O)O)C1: 0.1